Distorted molecules, computed positions (pm) and forces (nN, ±0.014). Atoms in the order of the SMILES, hydrogens last

CC(=O)C1=CCC[C@H]1[S@@](C)=O:

Energy above the relaxed shape: 946 zJ

atom,x (pm),y (pm),z (pm),Fx (nN),Fy (nN),Fz (nN)
C1,342.9,-20.4,-68.9,-14.980,4.882,-13.648
C2,219.3,-13.7,10.2,2.355,0.846,14.225
O3,230.8,-20.3,151.3,-0.901,0.027,-11.390
C4,89.4,22.4,-38.1,0.839,-1.219,6.032
C5,62.0,46.3,-160.9,-20.215,3.026,11.635
C6,-98.6,85.9,-166.9,0.994,-5.172,-7.621
C7,-144.8,90.3,-30.4,0.015,6.112,5.641
C8,-27.1,32.0,58.8,-3.710,-0.314,-3.670
S9,-84.3,-132.2,100.3,-1.586,-6.602,-1.893
C10,-198.8,-93.0,227.7,10.629,-9.950,6.145
O11,-170.0,-202.8,-11.5,2.780,3.481,2.758
H12,352.9,87.8,-126.4,0.079,-4.595,2.163
H13,418.6,-50.8,-26.9,12.165,-4.397,7.274
H14,307.4,-103.5,-153.9,2.212,3.417,2.605
H15,117.3,42.8,-228.7,13.192,-0.790,-16.961
H16,-120.2,166.1,-240.0,0.533,0.323,1.546
H17,-165.3,0.1,-216.3,3.230,1.805,0.992
H18,-244.8,50.0,-6.3,1.208,-0.426,-0.765
H19,-155.1,202.2,-1.3,0.355,-2.499,-0.271
H20,-18.7,80.3,152.9,1.132,0.855,0.982
H21,-268.7,-37.5,210.1,-11.829,10.703,-4.115
H22,-141.2,-61.0,313.2,0.752,1.370,0.151
H23,-246.6,-178.4,278.5,0.747,-0.883,-1.813

CS(=O)(=O)C(=O)C1CC1:

Energy above the relaxed shape: 77 zJ

atom,x (pm),y (pm),z (pm),Fx (nN),Fy (nN),Fz (nN)
C1,-67.2,-118.9,256.2,0.245,-0.159,0.135
S2,16.6,11.6,172.8,8.362,-0.976,1.191
O3,-47.6,136.2,203.1,0.045,0.292,0.101
O4,172.1,-4.2,193.9,-8.953,0.779,-1.264
C5,-17.7,-24.9,-3.3,0.187,-0.256,-0.450
O6,-84.8,-120.8,-31.8,0.104,0.209,0.233
C7,43.0,70.8,-96.4,0.001,0.077,0.110
C8,87.9,14.7,-230.1,-0.020,-0.010,-0.007
C9,-34.3,98.2,-224.0,-0.020,0.015,-0.009
H10,-24.7,-213.9,225.6,0.019,0.017,0.002
H11,-49.5,-100.5,361.9,0.015,-0.007,0.005
H12,-173.1,-113.7,233.0,0.013,0.084,-0.070
H13,100.1,151.0,-52.2,0.005,-0.035,0.012
H14,74.9,-91.6,-242.6,0.004,-0.028,-0.003
H15,178.1,57.1,-271.2,0.013,0.007,0.021
H16,-30.2,199.5,-260.7,-0.001,0.001,0.001
H17,-129.5,48.1,-232.4,-0.020,-0.009,-0.012

O=C=C(CF)C(=O)O:

Energy above the relaxed shape: 538 zJ

atom,x (pm),y (pm),z (pm),Fx (nN),Fy (nN),Fz (nN)
O1,209.8,-186.7,76.9,-2.031,2.099,-1.095
C2,128.3,-112.3,45.5,-1.564,0.617,0.196
C3,8.7,2.7,-4.6,12.113,-14.400,3.944
C4,71.7,120.5,-4.1,-0.523,7.934,-1.366
F5,39.2,189.0,112.3,0.578,1.616,1.282
C6,-97.5,-78.8,-14.0,-4.985,0.697,-1.371
O7,-128.2,-194.6,1.2,1.289,-0.420,0.391
O8,-184.3,16.0,-54.2,-4.729,0.316,-1.196
H9,15.6,165.7,-85.3,0.374,2.194,-0.492
H10,178.4,133.7,-20.8,-0.234,-0.953,-0.118
H11,-269.3,-28.5,-64.5,-0.289,0.298,-0.173

COC(=O)[C@H]1C(=O)NC(=O)[C@H]1B(O)O:

Energy above the relaxed shape: 260 zJ

atom,x (pm),y (pm),z (pm),Fx (nN),Fy (nN),Fz (nN)
C1,275.4,111.9,-141.8,6.019,-1.862,-5.476
O2,231.5,48.2,-30.4,-6.049,-1.859,2.326
C3,87.6,43.7,-28.9,5.656,1.104,-0.441
O4,23.8,95.5,-115.7,-0.640,-0.555,0.667
C5,40.7,-20.5,96.9,-0.913,-2.932,-0.837
C6,-2.7,94.6,188.7,-0.935,-3.434,-1.822
O7,68.1,161.4,252.6,3.710,3.490,3.056
N8,-138.0,106.3,184.4,0.886,-2.362,-1.354
C9,-196.4,5.3,110.5,-2.334,1.616,-0.859
O10,-315.0,1.8,84.9,-0.155,-0.398,0.203
C11,-95.1,-92.1,61.2,0.160,0.415,1.868
B12,-131.0,-150.5,-84.7,11.294,-0.907,2.145
O13,-242.2,-143.5,-142.8,-0.792,-3.196,-7.698
O14,-15.8,-208.0,-146.0,-0.980,3.919,7.414
H15,389.9,99.1,-138.5,-2.566,0.510,-0.058
H16,247.2,59.1,-242.7,0.017,1.846,3.091
H17,257.2,216.7,-141.9,-0.923,1.223,-0.328
H18,118.4,-91.5,141.5,-1.662,2.229,-0.949
H19,-179.2,178.7,236.1,-1.697,1.261,0.712
H20,-108.4,-171.3,135.4,0.256,-0.665,-0.254
H21,-301.2,-109.7,-86.5,-6.805,3.751,5.075
H22,-37.9,-247.7,-222.7,-1.549,-3.189,-6.481